Computed positions (Å), a relaxed molecule. Atoms in the order of the SMILES, hydrogens last

atom x y z
C1 -2.097 -1.345 -2.906
C2 -1.943 -0.542 -1.846
C3 -0.700 -0.528 -1.087
C4 -0.462 0.239 -0.008
C5 0.775 0.268 0.775
C6 1.934 -0.423 0.400
C7 3.078 -0.379 1.181
C8 3.077 0.369 2.354
Cl9 4.502 0.422 3.332
C10 1.948 1.072 2.748
C11 0.810 1.018 1.954
C12 -3.040 0.376 -1.397
F13 -4.152 0.264 -2.208
H14 -1.293 -2.001 -3.213
H15 -3.014 -1.359 -3.471
H16 0.067 -1.203 -1.447
H17 -1.241 0.901 0.354
H18 1.951 -1.002 -0.512
H19 3.969 -0.914 0.888
H20 1.963 1.649 3.659
H21 -0.073 1.565 2.258
H22 -2.710 1.416 -1.428
H23 -3.350 0.138 -0.378

Bonds of each atom but hydrogen, with their lengths:
C1: C2 1.339, H14 1.082, H15 1.077
C2: C1 1.339, C3 1.456, C12 1.499
C3: C2 1.456, C4 1.345, H16 1.083
C4: C3 1.345, C5 1.464, H17 1.084
C5: C4 1.464, C6 1.400, C11 1.398
C6: C5 1.400, C7 1.386, H18 1.080
C7: C6 1.386, C8 1.391, H19 1.080
C8: C7 1.391, Cl9 1.729, C10 1.387
Cl9: C8 1.729
C10: C8 1.387, C11 1.389, H20 1.078
C11: C5 1.398, C10 1.389, H21 1.082
C12: C2 1.499, F13 1.381, H22 1.092, H23 1.091
F13: C12 1.381

Double bonds: C1=C2, C3=C4
Aromatic bonds: C5:C6, C5:C11, C6:C7, C7:C8, C8:C10, C10:C11

SMILES: C=C(/C=C/c1ccc(Cl)cc1)CF